Conformers (computed, gas phase, atoms numbered as in the SMILES, hydrogens last, from a machine-learned potential, ±0.4 kJ/mol)

Oc1cccc2cc(Cl)[nH]c12

conformer: shape | relative energy (kJ/mol)
1: H12-O1-C2-C3 1° | 0.00
2: H12-O1-C2-C3 180° | 15.92

17
Oc1cccc2cc(Cl)[nH]c12 conformer 1, 0.00 kJ/mol
O 0.0931 -2.6541 -0.1011
C -0.0377 -1.3600 -0.5210
C -0.2944 -0.9684 -1.8192
C -0.4119 0.3974 -2.1448
C -0.2783 1.3864 -1.1910
C -0.0179 1.0029 0.1348
C 0.1768 1.7198 1.3624
C 0.3946 0.7751 2.3222
Cl 0.6923 0.9718 3.9893
N 0.3515 -0.4865 1.7877
C 0.0983 -0.3642 0.4434
H -0.0140 -3.2378 -0.8551
H -0.4070 -1.7189 -2.5914
H -0.6131 0.6670 -3.1717
H -0.3718 2.4290 -1.4579
H 0.1586 2.7831 1.5198
H 0.4808 -1.3425 2.2935

17
Oc1cccc2cc(Cl)[nH]c12 conformer 2, 15.92 kJ/mol
O 1.7023 1.2551 1.7612
C 0.6826 1.0381 0.8747
C -0.1431 2.0948 0.5452
C -1.2026 1.9263 -0.3604
C -1.4613 0.7065 -0.9556
C -0.6343 -0.3774 -0.6317
C -0.6077 -1.7521 -1.0447
C 0.4358 -2.3263 -0.3869
Cl 1.0048 -3.9325 -0.4310
N 1.0777 -1.4103 0.4115
C 0.4271 -0.1979 0.2786
H 2.1941 0.4466 1.9086
H 0.0456 3.0548 1.0033
H -1.8262 2.7778 -0.5915
H -2.2790 0.5880 -1.6511
H -1.2661 -2.2477 -1.7348
H 1.8505 -1.6438 1.0046

Sc1cc2cccc(C3CC3)c2[nH]1

1: H14-S1-C2-C3 -101°; C7-C8-C9-C10 41° | 0.00
2: H14-S1-C2-C3 0°; C7-C8-C9-C10 115° | 7.94
3: H14-S1-C2-C3 -1°; C7-C8-C9-C10 144° | 15.48
4: H14-S1-C2-C3 -180°; C7-C8-C9-C10 144° | 18.61